**Torsional energies, calculated (isolated molecules, the rest relaxed at each angle, atoms numbered as in the SMILES, hydrogens last, from a machine-learned potential, ±0.1 kcal/mol)**

**O=CC1=NNCC1**

{"o1_c2_c3_n4_angle_degrees": -150, "energy_kcal_per_mol": 1.7}
{"o1_c2_c3_n4_angle_degrees": -120, "energy_kcal_per_mol": 6.4}
{"o1_c2_c3_n4_angle_degrees": -90, "energy_kcal_per_mol": 10.2}
{"o1_c2_c3_n4_angle_degrees": -60, "energy_kcal_per_mol": 8.9}
{"o1_c2_c3_n4_angle_degrees": -30, "energy_kcal_per_mol": 7.0}
{"o1_c2_c3_n4_angle_degrees": 0, "energy_kcal_per_mol": 6.4}
{"o1_c2_c3_n4_angle_degrees": 30, "energy_kcal_per_mol": 7.0}
{"o1_c2_c3_n4_angle_degrees": 60, "energy_kcal_per_mol": 8.9}
{"o1_c2_c3_n4_angle_degrees": 90, "energy_kcal_per_mol": 10.2}
{"o1_c2_c3_n4_angle_degrees": 120, "energy_kcal_per_mol": 6.4}
{"o1_c2_c3_n4_angle_degrees": 150, "energy_kcal_per_mol": 1.7}
{"o1_c2_c3_n4_angle_degrees": 180, "energy_kcal_per_mol": 0.0}

**O=C1C[C@@H]1CCl**

{"c3_c4_c5_cl6_angle_degrees": -150, "energy_kcal_per_mol": 1.5}
{"c3_c4_c5_cl6_angle_degrees": -120, "energy_kcal_per_mol": 3.4}
{"c3_c4_c5_cl6_angle_degrees": -90, "energy_kcal_per_mol": 4.4}
{"c3_c4_c5_cl6_angle_degrees": -60, "energy_kcal_per_mol": 2.1}
{"c3_c4_c5_cl6_angle_degrees": -30, "energy_kcal_per_mol": 1.4}
{"c3_c4_c5_cl6_angle_degrees": 0, "energy_kcal_per_mol": 3.0}
{"c3_c4_c5_cl6_angle_degrees": 30, "energy_kcal_per_mol": 2.9}
{"c3_c4_c5_cl6_angle_degrees": 60, "energy_kcal_per_mol": 0.5}
{"c3_c4_c5_cl6_angle_degrees": 90, "energy_kcal_per_mol": 0.3}
{"c3_c4_c5_cl6_angle_degrees": 120, "energy_kcal_per_mol": 2.9}
{"c3_c4_c5_cl6_angle_degrees": 150, "energy_kcal_per_mol": 4.3}
{"c3_c4_c5_cl6_angle_degrees": 180, "energy_kcal_per_mol": 2.2}

**O=S1(=O)CCC=C1c1ccc(Cl)cc1**

{"c6_c7_c8_c9_angle_degrees": -150, "energy_kcal_per_mol": 0.0}
{"c6_c7_c8_c9_angle_degrees": -120, "energy_kcal_per_mol": 0.7}
{"c6_c7_c8_c9_angle_degrees": -90, "energy_kcal_per_mol": 1.8}
{"c6_c7_c8_c9_angle_degrees": -60, "energy_kcal_per_mol": 0.7}
{"c6_c7_c8_c9_angle_degrees": -30, "energy_kcal_per_mol": 0.0}
{"c6_c7_c8_c9_angle_degrees": 0, "energy_kcal_per_mol": 0.4}
{"c6_c7_c8_c9_angle_degrees": 30, "energy_kcal_per_mol": 0.0}
{"c6_c7_c8_c9_angle_degrees": 60, "energy_kcal_per_mol": 0.7}
{"c6_c7_c8_c9_angle_degrees": 90, "energy_kcal_per_mol": 1.8}
{"c6_c7_c8_c9_angle_degrees": 120, "energy_kcal_per_mol": 0.7}
{"c6_c7_c8_c9_angle_degrees": 150, "energy_kcal_per_mol": 0.0}
{"c6_c7_c8_c9_angle_degrees": 180, "energy_kcal_per_mol": 0.4}

**CSSCC#N**

{"c1_s2_s3_c4_angle_degrees": -150, "energy_kcal_per_mol": 5.6}
{"c1_s2_s3_c4_angle_degrees": -120, "energy_kcal_per_mol": 2.3}
{"c1_s2_s3_c4_angle_degrees": -90, "energy_kcal_per_mol": 0.0}
{"c1_s2_s3_c4_angle_degrees": -60, "energy_kcal_per_mol": 1.9}
{"c1_s2_s3_c4_angle_degrees": -30, "energy_kcal_per_mol": 8.1}
{"c1_s2_s3_c4_angle_degrees": 0, "energy_kcal_per_mol": 12.6}
{"c1_s2_s3_c4_angle_degrees": 30, "energy_kcal_per_mol": 8.1}
{"c1_s2_s3_c4_angle_degrees": 60, "energy_kcal_per_mol": 1.9}
{"c1_s2_s3_c4_angle_degrees": 90, "energy_kcal_per_mol": 0.0}
{"c1_s2_s3_c4_angle_degrees": 120, "energy_kcal_per_mol": 2.3}
{"c1_s2_s3_c4_angle_degrees": 150, "energy_kcal_per_mol": 5.6}
{"c1_s2_s3_c4_angle_degrees": 180, "energy_kcal_per_mol": 6.7}